**Reaction enthalpies from bond strengths (computed, isolated molecules, 298.15 K, bond dissociation enthalpies in kcal/mol, from a machine-learned potential, ±0.6 kcal/mol)**

CC(=O)c1cc(N(C)C)n[nH]1 + ClCl -> CN(C)c1cc(C(=O)CCl)[nH]n1 + Cl: ΔH -23.7 kcal/mol
  broken: C-H in CC(=O)c1cc(N(C)C)n[nH]1 96.2, Cl-Cl in ClCl 57.8
  formed: C-Cl in CN(C)c1cc(C(=O)CCl)[nH]n1 74.7, H-Cl in Cl 103.0